## Computed geometry (isolated molecules, Å, at the energy minimum)

30
C9H17NO2S
H -0.08 1.46 -1.02
O 1.66 -1.64 3.13
H 1.46 -1.57 -2.47
C -1.02 0.64 1.39
H -0.44 1.57 1.47
C -1.74 0.62 0.04
H -2.39 -0.26 -0.02
C 0.02 -0.12 -3.29
H -0.64 -1.47 1.56
C 0.20 -0.65 -0.93
H -2.02 -0.32 -2.54
H -2.38 1.50 -0.05
C -0.72 0.56 -1.08
C 0.95 -0.62 0.39
H -0.27 -0.92 -3.97
H -1.60 1.34 -2.93
O -0.27 -0.41 4.12
H 0.46 0.67 -3.90
H 1.83 0.11 -2.10
H 1.30 1.47 3.84
H -0.44 -1.54 -0.95
C -1.21 0.41 -2.52
H 1.60 0.26 0.42
S 0.73 -0.55 3.11
N 1.62 0.85 3.11
C 1.02 -0.61 -2.22
H 1.58 -1.50 0.51
H -1.74 0.63 2.21
C -0.07 -0.54 1.52
H 2.60 0.64 3.17

Structure: NS(=O)(=O)[C@H]1CC[C@@H]2CCC[C@H]2C1

30
C9H17NO2S
H -0.54 0.04 2.21
C 0.07 0.20 1.32
H 1.01 0.66 1.65
H -1.14 -2.59 1.19
C -0.85 -2.00 0.32
H 1.73 -3.01 -0.89
S -0.98 2.72 1.20
H 2.10 -0.66 -0.62
H -0.65 -0.32 -1.90
H -0.41 -3.94 -0.61
H -0.35 2.11 -1.54
C 0.34 0.06 -1.61
C -0.63 1.18 0.38
H 1.08 -2.40 -2.40
H 0.62 3.39 2.58
H -1.63 0.83 0.14
O -1.65 2.42 2.43
C 0.95 -2.38 -1.32
C 1.05 -0.97 -0.74
H 1.14 1.81 -0.65
C 0.37 -1.12 0.62
N 0.51 3.31 1.58
O -1.56 3.61 0.24
H -1.17 -2.79 -1.69
C 0.16 1.40 -0.90
C -0.44 -2.88 -0.88
H -1.71 -1.38 0.06
H 1.04 -1.69 1.27
H 0.89 0.20 -2.54
H 0.68 4.19 1.11

Structure: NS(=O)(=O)[C@H]1CC[C@@H]2CCC[C@@H]2C1

17
C6H9NO
C 0.21 -0.57 -3.12
C -0.12 -1.18 0.80
H -0.70 -1.81 1.47
C -1.06 -0.15 0.18
C 1.03 -0.53 1.58
H 0.64 0.10 2.38
C -0.03 0.04 -2.11
H -1.89 -0.66 -0.31
N 0.02 1.90 -0.76
H -1.46 0.51 0.94
H 0.01 3.33 0.41
H 0.28 -1.82 0.02
O -0.32 2.43 0.49
C -0.36 0.67 -0.87
H 1.68 -1.28 2.01
H 0.43 -1.08 -4.03
H 1.63 0.10 0.93

Structure: C#C/C(CCC)=N/O

26
C7H15BrN2O
H -0.68 -0.77 -2.71
C -1.73 0.20 1.15
O -2.19 -1.13 0.98
C 1.14 0.11 0.89
C -0.02 0.10 -2.72
H -0.68 1.42 2.56
H 1.53 0.98 -1.52
C -0.85 0.35 2.38
N 0.24 -0.07 -0.25
H -0.61 1.01 -2.74
H -2.62 0.82 1.23
H 2.55 -0.89 -2.35
H 2.04 -0.46 0.68
C -0.99 0.59 -0.13
H -1.62 0.43 -0.99
H -1.39 -0.05 3.24
H 0.33 -1.44 2.13
H 1.15 -0.17 3.02
C 0.94 0.05 -1.54
H -1.43 -1.66 0.73
C 0.48 -0.36 2.18
H 0.57 0.07 -3.63
H 1.39 -1.91 -1.82
Br -0.82 2.65 -0.14
N 1.89 -1.05 -1.61
H 1.40 1.17 0.97

Structure: C[C@H](N)N1CCC[C@H](O)[C@H]1Br

26
C7H15BrN2O
H 1.06 -2.77 0.00
C -1.84 -1.64 1.13
C -0.50 0.34 -1.20
H -1.03 -2.02 -0.82
H 1.67 2.98 -0.78
C 0.89 2.30 -0.45
H 1.56 2.07 1.59
O 1.60 0.78 -2.22
H -2.60 -0.95 0.79
H 0.66 -0.28 1.83
C -0.67 -1.68 0.16
C 1.35 1.45 0.72
N 0.37 -2.54 0.71
H -0.03 -3.40 1.05
H -0.74 -0.32 -2.03
Br -2.33 1.30 -0.94
N -0.06 -0.38 -0.10
C 0.48 1.42 -1.63
C 0.29 0.42 1.08
H 0.03 2.02 -2.41
H 0.02 2.90 -0.15
H 1.93 0.14 -1.58
H -0.60 0.92 1.47
H -2.29 -2.64 1.20
H -1.51 -1.35 2.12
H 2.29 0.93 0.47

Structure: C[C@H](N)N1CCC[C@@H](O)[C@@H]1Br

25
C10H10ClNO2S
C -1.42 -2.62 -0.45
H -1.52 -2.76 -1.52
C 0.93 2.49 -1.37
C 0.61 1.74 0.89
C 0.05 2.97 1.22
H 0.27 4.49 -1.80
O -1.61 -5.00 -0.46
S 0.44 -0.96 -1.55
C -0.07 3.95 0.24
N -0.94 -4.03 1.48
C 0.37 3.72 -1.06
H -0.55 -3.21 1.90
H 0.69 0.97 1.64
O 0.08 -1.44 1.01
C -1.31 -4.01 0.18
H -2.33 -2.16 -0.07
H -0.79 -4.93 1.90
H 2.44 0.26 -1.49
H 1.27 2.30 -2.38
Cl -0.77 5.48 0.65
C -0.28 -1.68 -0.12
H 2.02 -0.37 0.11
C 1.64 0.16 -0.76
H -0.30 3.17 2.23
C 1.05 1.49 -0.40

Structure: NC(=O)CC(=O)SCc1ccc(Cl)cc1